Calculated tautomeric equilibria (isolated molecules, 298.15 K, ±1.4 kJ/mol)

tautomer A: tautomer B | ΔH (A to B) (kJ/mol) | ΔG (A to B) (kJ/mol) | B at equilibrium (%)
CN(CO)CC=N: CN(C=CN)CO | 0.3 | -3.0 | 77